Isomers (computed, gas phase, 298.15 K)

**C13H16N3O2PS (±0.04 eV)**

isomer,enthalpy above the lowest of these (eV)
CP(C)[C@]1(S)[C@@H](CO)[C@]1(C=O)CC#Cc1ncncn1,2.365
CP(C)[C@]1(OCc2[nH]cnc2C=O)Cc2csnc2C1,0.000

**C16H30N2O3 (±0.013 eV)**

isomer,enthalpy above the lowest of these (eV)
O[C@H]1COCCN[C@H]1OC[C@H]1CC[C@@H]2CCNCC[C@@H]2C1,0.042
O[C@H]1COCCN[C@H]1OC[C@@H]1CC[C@H]2CCNCC[C@H]2C1,0.000
O[C@H]1COCCN[C@@H]1OC[C@H]1CC[C@H]2CCNCC[C@H]2C1,0.014
O[C@H]1COCCN[C@H]1OC[C@H]1CC[C@H]2CCNCC[C@@H]2C1,0.061

**C13H17ClN6O (±0.013 eV)**

isomer,enthalpy above the lowest of these (eV)
NC[C@H]1C[C@@H](NC(=O)c2ccnc3[nH]cnc23)N[C@@H](Cl)C1,0.198
NC[C@H]1C[C@H](NC(=O)c2ccnc3[nH]cnc23)N[C@@H](Cl)C1,0.167
NC[C@H]1C[C@H](NC(=O)c2ccnc3[nH]cnc23)N[C@H](Cl)C1,0.000
NC[C@H]1C[C@@H](NC(=O)c2ccnc3[nH]cnc23)N[C@H](Cl)C1,0.002

**C7H9NO (±0.008 eV)**

isomer,enthalpy above the lowest of these (eV)
CC#C/C=C/CC(N)=O,0.052
CC#C/C=C\CC(N)=O,0.000

**C12H21NO (±0.01 eV)**

isomer,enthalpy above the lowest of these (eV)
C=C[C@H](N/C=C/CC(C)=O)C(C)(C)C,0.154
C=C[C@H](N/C=C\CC(C)=O)C(C)(C)C,0.000

**C9H19NO3Si (±0.01 eV)**

isomer,enthalpy above the lowest of these (eV)
COC(=O)C/N=C(\C[Si](C)(C)C)OC,0.000
COC(=O)C/N=C(/C[Si](C)(C)C)OC,0.175

**C14H27N3OSi (±0.04 eV)**

isomer,enthalpy above the lowest of these (eV)
CC(C)(C)NN(c1cccc(N)c1)[C@H](O)[Si](C)(C)C,0.560
C[Si](C)(C)[C@]1(C(=O)N[C@H]2C[C@H]3CCC[C@H]32)CNCN1,0.000

**C14H21F2NO2S (±0.013 eV)**

isomer,enthalpy above the lowest of these (eV)
CSC(F)(F)[C@]1(C)CN[C@H]2CC[C@@H](C(C)=O)[C@H](C=O)[C@@H]21,0.325
CSC(F)(F)[C@]1(C)CN[C@H]2CC[C@H](C(C)=O)[C@H](C=O)[C@@H]21,0.061
CSC(F)(F)[C@]1(C)CN[C@H]2CC[C@H](C(C)=O)[C@@H](C=O)[C@H]21,0.017
CSC(F)(F)[C@]1(C)CN[C@H]2CC[C@@H](C(C)=O)[C@@H](C=O)[C@@H]21,0.000